Calculated positions (Å), relaxed molecules. Atoms in no particular order

16
C6H7NO2
O 1.112 -0.869 -2.447
C -1.515 -0.278 0.580
H 1.103 -0.020 0.587
O -3.736 1.591 2.589
C -2.954 1.310 1.711
C -2.381 -0.041 1.538
H 3.240 -0.202 -0.048
N 0.712 -0.303 -0.293
H -2.616 2.057 0.974
C -0.670 -0.461 -0.404
H 3.286 0.659 -1.595
H -0.995 -0.767 -1.389
C 3.002 -0.272 -1.107
H 3.576 -1.075 -1.560
C 1.541 -0.521 -1.368
H -2.707 -0.808 2.232

SMILES: CC(=O)NC=C=CC=O

19
C5H10O3Si
H 0.980 1.382 -0.507
O -0.254 -1.212 -1.937
C 2.318 -0.219 0.976
H -1.695 -0.407 2.125
H -2.257 -0.891 -1.657
H -1.125 1.937 1.881
H 2.830 -0.770 0.189
C -1.353 -0.905 -1.056
H 2.504 -0.686 1.937
C -1.016 0.450 -0.428
Si -1.790 0.778 1.258
H -3.218 1.099 1.052
H 2.688 0.810 0.991
C 0.834 -0.487 -1.603
O 0.909 -0.234 0.787
H -1.321 1.239 -1.119
O 1.885 -0.590 -2.168
H -1.418 -1.701 -0.315
C 0.499 0.406 -0.405

SMILES: CO[C@H]1C(=O)OC[C@H]1[SiH3]

20
C7H8N2O2S
O -0.941 -0.514 2.629
C -0.451 2.120 0.205
H -2.327 2.390 0.972
H 1.565 0.208 -1.921
H -1.727 -0.597 3.173
C -0.252 0.909 1.076
H 1.001 -1.919 -3.389
H -0.023 -3.838 -1.918
C 1.011 0.123 0.891
H 1.797 0.819 0.610
C 1.149 -0.711 -1.537
C 0.851 -0.882 -0.214
N -1.651 2.728 0.312
C 0.835 -1.852 -2.325
N -1.203 0.632 1.884
C 0.299 -2.866 -1.583
S 0.170 -2.437 0.069
H 1.274 -0.362 1.828
H -1.816 3.559 -0.223
O 0.436 2.491 -0.542

SMILES: NC(=O)/C(Cc1cccs1)=N/O

20
C4H10O4SSi
C 2.019 1.473 1.517
H -1.029 0.001 -2.435
C -1.176 -1.402 -0.407
C -1.155 -2.628 0.441
H 0.437 3.238 -0.446
H 2.347 0.851 0.686
O 0.474 0.933 -1.395
S 0.231 1.305 1.733
H -0.761 -3.474 -0.115
H -1.697 2.067 -0.486
H 2.465 1.126 2.446
O -2.034 -0.559 -0.428
H 2.265 2.520 1.350
O -0.040 -0.167 1.869
H -2.158 -2.830 0.801
H -0.504 -2.417 1.286
C -0.032 -0.197 -2.048
Si -0.246 1.938 -0.332
O -0.070 -1.325 -1.201
H 0.666 -0.454 -2.837

SMILES: CC(=O)OCO[SiH2][S@](C)=O

20
C5H11NO3
C 0.623 0.278 -1.814
H -2.850 -0.932 1.622
C 0.491 -0.599 -0.571
H -0.205 0.107 -2.497
O -0.804 -1.092 1.343
H 1.473 -0.823 1.200
O 0.130 2.577 -2.253
O 1.421 2.153 -0.498
C -1.912 -0.798 2.167
C 0.685 1.777 -1.550
H -1.884 -1.484 3.007
N 1.666 -0.416 0.292
H 1.719 1.339 -0.025
H 1.541 0.007 -2.343
H 2.468 -0.900 -0.093
H -1.864 0.230 2.535
H 0.382 -1.639 -0.891
H -1.636 -0.360 -0.403
H -0.698 0.809 0.550
C -0.746 -0.237 0.223

SMILES: COC[C@H](N)CC(=O)O

19
C5H11BrO2
Br 2.203 2.670 1.054
H -0.055 -1.985 -0.839
H -0.595 -0.952 1.357
C 0.541 0.492 0.276
H 0.455 1.119 -0.613
C 0.715 1.393 1.490
H -1.422 -1.319 -2.848
C -0.692 -0.381 0.433
O 0.999 0.697 2.631
H -0.131 2.047 1.669
C -0.918 -1.326 -0.743
H -1.999 0.095 -1.972
H -1.773 -1.961 -0.507
C -1.171 -0.609 -2.062
H 1.599 -0.016 2.376
H -0.293 -0.055 -2.394
O 1.669 -0.365 0.181
H 2.430 0.183 -0.038
H -1.558 0.277 0.549

SMILES: CCC[C@H](O)[C@@H](O)Br